Conformers, computed (gas phase, atoms numbered as in the SMILES, hydrogens last, machine-learned potential, ±0.4 kJ/mol)

O/N=C/[C@@H]1[C@H](C(F)(F)F)CN[C@]23CC[C@@H]2SCC[C@@H]13

conformer	shape	energy above the lowest (kJ/mol)
1	H20-O1-N2-C3 -179°; N2-C3-C4-C5 -109°; C4-C5-C6-F7 -63°	0.00
2	H20-O1-N2-C3 179°; N2-C3-C4-C5 107°; C4-C5-C6-F7 -72°	3.08
3	H20-O1-N2-C3 -178°; N2-C3-C4-C5 -127°; C4-C5-C6-F7 -71°	3.48

O/N=C/[C@H]1[C@H](C(F)(F)F)CN[C@@]23CC[C@@H]2SCC[C@@H]13

conformer	shape	energy above the lowest (kJ/mol)
1	H20-O1-N2-C3 178°; N2-C3-C4-C5 131°; C4-C5-C6-F7 -175°	0.00
2	H20-O1-N2-C3 -177°; N2-C3-C4-C5 -27°; C4-C5-C6-F7 -176°	6.65
3	H20-O1-N2-C3 178°; N2-C3-C4-C5 133°; C4-C5-C6-F7 -177°	7.79

CC(C)NC(=O)O

conformer	shape	energy above the lowest (kJ/mol)
1	C1-C2-N4-C5 78°; C2-N4-C5-O6 8°; N4-C5-O7-H16 -179°	0.00
2	C1-C2-N4-C5 63°; C2-N4-C5-O6 0°; N4-C5-O7-H16 -180°	5.67
3	C1-C2-N4-C5 -160°; C2-N4-C5-O6 -172°; N4-C5-O7-H16 178°	5.92
4	C1-C2-N4-C5 64°; C2-N4-C5-O6 179°; N4-C5-O7-H16 -180°	13.92
5	C1-C2-N4-C5 -162°; C2-N4-C5-O6 9°; N4-C5-O7-H16 -11°	28.93

CCc1cccc(C(=O)OCC(F)(F)F)c1

conformer	shape	energy above the lowest (kJ/mol)
1	C1-C2-C3-C4 -90°; C6-C7-C8-O9 179°; C7-C8-O10-C11 180°; C8-O10-C11-C12 180°; O10-C11-C12-F13 60°	0.00
2	C1-C2-C3-C4 90°; C6-C7-C8-O9 0°; C7-C8-O10-C11 -180°; C8-O10-C11-C12 -179°; O10-C11-C12-F13 180°	0.01
3	C1-C2-C3-C4 -165°; C6-C7-C8-O9 179°; C7-C8-O10-C11 179°; C8-O10-C11-C12 -179°; O10-C11-C12-F13 60°	2.97